**Proton affinities (computed, isolated molecules, 298.15 K, ±2 kJ/mol)**

**CC(=O)ONCCl**

ion formed: atom, proton affinity (kJ/mol)
CC(=O)O[NH2+]CCl: N, 839.7

**CC(=O)ONCN(C)C**

CC(=O)ONC[NH+](C)C: N, 979.9
CC(=O)O[NH2+]CN(C)C: N, 908.1

**CC(=O)ONCP(C)C**

CC(=O)ONC[PH+](C)C: P, 951.1
CC(=O)O[NH2+]CP(C)C: N, 904.6
CC(=[OH+])ONCP(C)C: O, 869.2

**CC(=O)ONCS**

CC(=O)O[NH2+]CS: N, 873.0
CC(=[OH+])ONCS: O, 844.5
CC(=O)ONC[SH2+]: S, 776.4
CC(=O)[OH+]NCS: O, 753.3

**CC(=O)ONCS(C)=O**

CC(=O)ONCS(C)=[OH+]: O, 910.3
CC(=O)O[NH2+]CS(C)=O: N, 890.1

**CC(=O)ONC[SiH3]**

CC(=O)O[NH2+]C[SiH3]: N, 889.4
CC(=[OH+])ONC[SiH3]: O, 858.9
CC(=O)[OH+]NC[SiH3]: O, 750.4

**CCCNOC(C)=O**

CCC[NH2+]OC(C)=O: N, 900.9
CCCNOC(C)=[OH+]: O, 863.9
CCCN[OH+]C(C)=O: O, 753.9

**COCCNOC(C)=O**

COCC[NH2+]OC(C)=O: N, 917.0
C[OH+]CCNOC(C)=O: O, 897.0
COCCNOC(C)=[OH+]: O, 895.9